Computed bond strengths (gas phase, 298.15 K, some bonds left out, machine-learned potential, ±0.5 kcal/mol)

OCCOC=CC1CCC1:

bond: radicals formed, bond dissociation enthalpy (kcal/mol)
- C-O: [CH2]CO + [O]C=CC1CCC1, 63.6
- C-H: OCCOC=C[C]1CCC1 + [H] (hydrogen atom), 85.1
- C-C: [CH2]O + [CH2]OC=CC1CCC1, 86.7
- C-O: [OH] (hydroxyl radical) + [CH2]COC=CC1CCC1, 95.9
- C-H: O[CH]COC=CC1CCC1 + [H] (hydrogen atom), 96.4
- C-H: OC[CH]OC=CC1CCC1 + [H] (hydrogen atom), 97.7
- C-H: OCCOC=CC1C[CH]C1 + [H] (hydrogen atom), 100.4
- C-H: OCCOC=CC1[CH]CC1 + [H] (hydrogen atom), 100.7
- C-O: [O]CCO + [CH]=CC1CCC1, 100.9
- C-C: [CH]=COCCO + [CH]1CCC1, 103.0
- O-H: [O]CCOC=CC1CCC1 + [H] (hydrogen atom), 107.4
- C-H: OCCO[C]=CC1CCC1 + [H] (hydrogen atom), 109.7
- C-H: OCCOC=[C]C1CCC1 + [H] (hydrogen atom), 109.8

CSC1(F)C(N)CC1C(=O)O:

- C-S: [CH3] (methyl radical) + NC1CC(C(=O)O)C1(F)[S], 74.8
- C-S: C[S] + NC1CC(C(=O)O)[C]1F, 77.1
- C-N: CSC1(F)[CH]CC1C(=O)O + [NH2] (amino radical), 91.2
- C-C: CSC1(F)[CH]CC1N + O=[C]O, 92.5
- C-H: CSC1(F)[C](N)CC1C(=O)O + [H] (hydrogen atom), 93.3
- C-H: CSC1(F)[C](C(=O)O)CC1N + [H] (hydrogen atom), 95.0
- C-H: [CH2]SC1(F)C(N)CC1C(=O)O + [H] (hydrogen atom), 96.0
- N-H: CSC1(F)C([NH])CC1C(=O)O + [H] (hydrogen atom), 103.1
- C-H: CSC1(F)C(N)[CH]C1C(=O)O + [H] (hydrogen atom), 103.5
- C-F: CS[C]1C(N)CC1C(=O)O + [F] (fluorine atom), 108.8
- C-O: CSC1(F)C(N)CC1[C]=O + [OH] (hydroxyl radical), 109.7
- O-H: CSC1(F)C(N)CC1C([O])=O + [H] (hydrogen atom), 109.9

CNS(=O)(=O)CCO:

- N-S: C[NH] + O=[S](=O)CCO, 75.0
- C-S: CN[S](=O)=O + [CH2]CO, 76.2
- C-N: [CH3] (methyl radical) + [NH]S(=O)(=O)CCO, 87.7
- C-C: [CH2]S(=O)(=O)NC + [CH2]O, 91.2
- C-H: CNS(=O)(=O)C[CH]O + [H] (hydrogen atom), 94.0
- C-O: [CH2]CS(=O)(=O)NC + [OH] (hydroxyl radical), 95.6
- C-H: [CH2]NS(=O)(=O)CCO + [H] (hydrogen atom), 96.1
- N-H: C[N]S(=O)(=O)CCO + [H] (hydrogen atom), 99.8
- C-H: CNS(=O)(=O)[CH]CO + [H] (hydrogen atom), 102.0
- O-H: CNS(=O)(=O)CC[O] + [H] (hydrogen atom), 108.0

[N-]=[N+]=NC=CCS:

- C-S: [CH2]C=CN=[N+]=[N-] + [SH] (sulfanyl radical), 57.3
- C-H: [N-]=[N+]=NC=C[CH]S + [H] (hydrogen atom), 80.1
- C-N: [N]=[N+]=[N-] + [CH]=CCS, 86.6
- S-H: [N-]=[N+]=NC=CC[S] + [H] (hydrogen atom), 87.7
- C-C: [CH]=CN=[N+]=[N-] + [CH2]S, 96.8
- C-H: [N-]=[N+]=N[C]=CCS + [H] (hydrogen atom), 108.7
- C-H: [N-]=[N+]=NC=[C]CS + [H] (hydrogen atom), 111.2

C#CN1CCN(Cl)CC1:

- Cl-N: C#CN1CC[N]CC1 + [Cl] (chlorine atom), 58.3
- C-H: C#CN1[CH]CN(Cl)CC1 + [H] (hydrogen atom), 94.5
- C-H: [C]#CN1CCN(Cl)CC1 + [H] (hydrogen atom), 114.6
- C-N: [C]#C + ClN1CC[N]CC1, 114.8

CCc1ccc2c(C)c[nH]c2c1:

- C-C: [CH3] (methyl radical) + [CH2]c1ccc2c(C)c[nH]c2c1, 76.5
- C-H: C[CH]c1ccc2c(C)c[nH]c2c1 + [H] (hydrogen atom), 86.5
- C-H: [CH2]c1c[nH]c2cc(CC)ccc12 + [H] (hydrogen atom), 89.0
- N-H: CCc1ccc2c(c1)[N]C=C2C + [H] (hydrogen atom), 89.1
- C-H: [CH2]Cc1ccc2c(C)c[nH]c2c1 + [H] (hydrogen atom), 101.5
- C-C: [CH2]C (ethyl radical) + Cc1c[nH]c2c[c]ccc12, 102.1
- C-C: CCc1ccc2[c]c[nH]c2c1 + [CH3] (methyl radical), 110.4
- C-H: CCc1[c]cc2c(C)c[nH]c2c1 + [H] (hydrogen atom), 112.8
- C-H: CCc1c[c]c2c(C)c[nH]c2c1 + [H] (hydrogen atom), 112.8
- C-H: CCc1[c]c2[nH]cc(C)c2cc1 + [H] (hydrogen atom), 113.3
- C-H: CCc1ccc2c(C)[c][nH]c2c1 + [H] (hydrogen atom), 119.1